Electron affinities of radicals, computed (isolated molecules, 298.15 K, ±3 kJ/mol)

radical,anion,electron affinity (kJ/mol)
COC(=O)[CH]C=Cc1cccc(OC(C)=O)c1,COC(=O)[CH-]C=Cc1cccc(OC(C)=O)c1,198.0
[CH2]C(=O)Oc1cccc(C=CCC(=O)OC)c1,[CH2-]C(=O)Oc1cccc(C=CCC(=O)OC)c1,226.9
[O]B(O)C1=CC1,[O-]B(O)C1=CC1,314.7
COCC([O])(O)Cc1ccccc1,COCC([O-])(O)Cc1ccccc1,267.6
CSCN=C[CH]C(C)=O,CSCN=C[CH-]C(C)=O,238.1
[CH2]C(=O)CC=NCSC,[CH2-]C(=O)CC=NCSC,209.0
[CH2]C(=O)OCNC(=O)c1cccc(C(N)=O)c1,[CH2-]C(=O)OCNC(=O)c1cccc(C(N)=O)c1,233.6
CC(=O)OC[N]C(=O)c1cccc(C(N)=O)c1,CC(=O)OC[N-]C(=O)c1cccc(C(N)=O)c1,327.3
CC(=O)OCNC(=O)c1cccc(C([NH])=O)c1,CC(=O)OCNC(=O)c1cccc(C([NH-])=O)c1,323.5
C=CC([S])c1nnc(C(=O)C2CCOC2)o1,C=CC([S-])c1nnc(C(=O)C2CCOC2)o1,285.1
C=CC(S)c1nnc(C(=O)[C]2CCOC2)o1,C=CC(S)c1nnc(C(=O)[C-]2CCOC2)o1,236.3